## Bonds broken and formed, computed (gas phase, 298.15 K, bond dissociation enthalpies in kJ/mol, ±2 kJ/mol)

C#CCC1CC1NC(C)=O + OO (hydrogen peroxide) -> CC(=O)NO + C#CCC1CC1O
Broken: N-C in C#CCC1CC1NC(C)=O 438, O-O in OO (hydrogen peroxide) 210
Formed: N-O in CC(=O)NO 294, C-O in C#CCC1CC1O 431
ΔH = 648 - 725 = -77 kJ/mol

C#CCC1CC1Oc1ccccc1 + ClCl (chlorine) -> C#CCC1C(Cl)C1Oc1ccccc1 + Cl (hydrogen chloride)
Broken: C-H in C#CCC1CC1Oc1ccccc1 458, Cl-Cl in ClCl (chlorine) 242
Formed: C-Cl in C#CCC1C(Cl)C1Oc1ccccc1 382, H-Cl in Cl (hydrogen chloride) 431
ΔH = 700 - 813 = -113 kJ/mol

C1CC1 (cyclopropane) + CCl (chloromethane) -> C (methane) + ClC1CC1 (chlorocyclopropane)
Broken: H-C in C1CC1 (cyclopropane) 455, C-Cl in CCl (chloromethane) 350
Formed: H-C in C (methane) 438, C-Cl in ClC1CC1 (chlorocyclopropane) 384
ΔH = 805 - 822 = -17 kJ/mol